Calculated conformers (gas phase, atoms numbered as in the SMILES, hydrogens last, machine-learned potential, ±0.004 eV):

O=C[C@@H]1CC[C@@H]2NC[C@@H]2C1:

conformer: shape, energy above the lowest (eV)
1: O1-C2-C3-C4 123°, 0.000
2: O1-C2-C3-C4 -122°, 0.010
3: O1-C2-C3-C4 -13°, 0.097
4: O1-C2-C3-C4 -4°, 0.109
5: O1-C2-C3-C4 -131°, 0.136

O=C[C@@H]1CC[C@@H]2NC[C@H]2C1:

1: O1-C2-C3-C4 -7°; C2 on C3 axial; N7 on C6 equatorial; C8 on C9 equatorial, 0.000
2: O1-C2-C3-C4 137°; C2 on C3 axial; N7 on C6 equatorial; C8 on C9 equatorial, 0.005
3: O1-C2-C3-C4 -4°; C2 on C3 axial; N7 on C6 equatorial; C8 on C9 equatorial, 0.109
4: O1-C2-C3-C4 135°; C2 on C3 axial; N7 on C6 equatorial; C8 on C9 equatorial, 0.118
5: O1-C2-C3-C4 -1°, 0.171

O=C[C@@H]1CC[C@@H]2NCO[C@@]12Cl:

1: O1-C2-C3-C4 -17°, 0.000
2: O1-C2-C3-C4 -119°, 0.043
3: O1-C2-C3-C4 -19°, 0.220
4: O1-C2-C3-C4 -119°, 0.260

O=C[C@@H]1CC[C@H]2NCO[C@@]12Cl:

1: O1-C2-C3-C4 0°, 0.000
2: O1-C2-C3-C4 -14°, 0.050
3: O1-C2-C3-C4 -9°, 0.097
4: O1-C2-C3-C4 -115°, 0.108

O=C[C@@H]1CC[C@H]2NCO[C@]12Cl:

1: O1-C2-C3-C4 7°, 0.000
2: O1-C2-C3-C4 5°, 0.222

O=C[C@@H]1CCC[C@@H](C(=O)Nc2cccc(Cl)c2)[C@H]1OC(F)(F)F:

1: O1-C2-C3-C4 130°; C6-C7-C8-O9 20°; C7-C8-N10-C11 -173°; C8-N10-C11-C12 0°; C7-C18-O19-C20 -130°; C2 on C3 axial; C8 on C7 equatorial; O19 on C18 axial, 0.000
2: O1-C2-C3-C4 98°; C6-C7-C8-O9 47°; C7-C8-N10-C11 -174°; C8-N10-C11-C12 -14°; C7-C18-O19-C20 -88°; C2 on C3 equatorial; C8 on C7 axial; O19 on C18 equatorial, 0.014
3: O1-C2-C3-C4 124°; C6-C7-C8-O9 -166°; C7-C8-N10-C11 176°; C8-N10-C11-C12 9°; C7-C18-O19-C20 -135°; C2 on C3 axial; C8 on C7 equatorial; O19 on C18 axial, 0.053
4: O1-C2-C3-C4 3°; C6-C7-C8-O9 56°; C7-C8-N10-C11 -178°; C8-N10-C11-C12 -2°; C7-C18-O19-C20 -97°; C2 on C3 equatorial; C8 on C7 axial; O19 on C18 equatorial, 0.053
5: O1-C2-C3-C4 -7°; C6-C7-C8-O9 -150°; C7-C8-N10-C11 172°; C8-N10-C11-C12 -166°; C7-C18-O19-C20 -131°; C2 on C3 axial; C8 on C7 equatorial; O19 on C18 axial, 0.059